Computed conformers of CS[C@@H]1[C@@H](CCO)CCC[C@H]1C(N)=O (gas phase, atoms numbered as in the SMILES, hydrogens last, ±0.004 eV):

conformer,shape,ΔE (eV)
1,C1-S2-C3-C4 -118°; C3-C4-C5-C6 -172°; C4-C5-C6-O7 177°; C5-C6-O7-H24 -58°; C10-C11-C12-N13 -101°; S2 on C3 equatorial; C5 on C4 equatorial; C12 on C11 equatorial,0.000
2,C1-S2-C3-C4 -127°; C3-C4-C5-C6 -141°; C4-C5-C6-O7 -60°; C5-C6-O7-H24 178°; C10-C11-C12-N13 -105°; S2 on C3 equatorial; C5 on C4 equatorial; C12 on C11 equatorial,0.013
3,C1-S2-C3-C4 -123°; C3-C4-C5-C6 -150°; C4-C5-C6-O7 -61°; C5-C6-O7-H24 -66°; C10-C11-C12-N13 -102°; S2 on C3 equatorial; C5 on C4 equatorial; C12 on C11 equatorial,0.029
4,C1-S2-C3-C4 69°; C3-C4-C5-C6 -173°; C4-C5-C6-O7 57°; C5-C6-O7-H24 176°; C10-C11-C12-N13 64°; S2 on C3 equatorial; C5 on C4 equatorial; C12 on C11 equatorial,0.069